## Conformers (calculated, isolated molecules, atoms numbered as in the SMILES, hydrogens last, ±0.004 eV)

### NC[C@H]1CS[C@@H]2CSCC[C@H]2C1

| conformer | shape | energy above the lowest (eV) |
| --- | --- | --- |
| 1 | H13-N1-C2-C3 70°; N1-C2-C3-C4 62° | 0.000 |
| 2 | H13-N1-C2-C3 173°; N1-C2-C3-C4 174° | 0.018 |
| 3 | H13-N1-C2-C3 -56°; N1-C2-C3-C4 174° | 0.032 |
| 4 | H13-N1-C2-C3 165°; N1-C2-C3-C4 -64° | 0.033 |
| 5 | H13-N1-C2-C3 70°; N1-C2-C3-C4 61° | 0.047 |

### NC[C@H]1CS[C@@H]2CSCC[C@@H]2C1

| conformer | shape | energy above the lowest (eV) |
| --- | --- | --- |
| 1 | H13-N1-C2-C3 -174°; N1-C2-C3-C4 63° | 0.000 |
| 2 | H13-N1-C2-C3 -167°; N1-C2-C3-C4 -60° | 0.021 |
| 3 | H13-N1-C2-C3 56°; N1-C2-C3-C4 66° | 0.022 |
| 4 | H13-N1-C2-C3 -68°; N1-C2-C3-C4 179° | 0.024 |
| 5 | H13-N1-C2-C3 -75°; N1-C2-C3-C4 66° | 0.033 |

### NC[C@H]1CS[C@H]2NC[C@H](N)C[C@]12Br

| conformer | shape | energy above the lowest (eV) |
| --- | --- | --- |
| 1 | H14-N1-C2-C3 -171°; N1-C2-C3-C4 63°; C8-C9-N10-H26 62°; S5 on C6 equatorial; N10 on C9 equatorial; Br13 on C12 axial; C3 on C12 equatorial | 0.000 |
| 2 | H14-N1-C2-C3 -71°; N1-C2-C3-C4 65°; C8-C9-N10-H26 178°; S5 on C6 equatorial; N10 on C9 equatorial; Br13 on C12 axial; C3 on C12 equatorial | 0.012 |
| 3 | H14-N1-C2-C3 -72°; N1-C2-C3-C4 169°; C8-C9-N10-H26 62°; S5 on C6 equatorial; N10 on C9 equatorial; Br13 on C12 axial; C3 on C12 equatorial | 0.021 |
| 4 | H14-N1-C2-C3 -52°; N1-C2-C3-C4 169°; C8-C9-N10-H26 173°; S5 on C6 equatorial; N10 on C9 equatorial; Br13 on C12 axial; C3 on C12 equatorial | 0.069 |
| 5 | H14-N1-C2-C3 -71°; N1-C2-C3-C4 -43°; C8-C9-N10-H26 63°; S5 on C6 equatorial; N10 on C9 equatorial; Br13 on C12 axial; C3 on C12 equatorial | 0.078 |

### NC[C@H]1CS[C@H]2NC[C@H](N)C[C@@]12Br

| conformer | shape | energy above the lowest (eV) |
| --- | --- | --- |
| 1 | H14-N1-C2-C3 71°; N1-C2-C3-C4 63°; C8-C9-N10-H26 -54°; S5 on C6 axial; N10 on C9 axial; Br13 on C12 axial; C3 on C12 equatorial | 0.000 |
| 2 | H14-N1-C2-C3 70°; N1-C2-C3-C4 63°; C8-C9-N10-H26 63°; S5 on C6 axial; N10 on C9 axial; Br13 on C12 axial; C3 on C12 equatorial | 0.018 |
| 3 | H14-N1-C2-C3 157°; N1-C2-C3-C4 -50°; C8-C9-N10-H26 63°; S5 on C6 axial; N10 on C9 axial; Br13 on C12 axial; C3 on C12 equatorial | 0.084 |
| 4 | H14-N1-C2-C3 60°; N1-C2-C3-C4 65°; C8-C9-N10-H26 -71°; S5 on C6 axial; N10 on C9 axial; Br13 on C12 axial; C3 on C12 equatorial | 0.090 |
| 5 | H14-N1-C2-C3 60°; N1-C2-C3-C4 65°; C8-C9-N10-H26 55°; S5 on C6 axial; N10 on C9 axial; Br13 on C12 axial; C3 on C12 equatorial | 0.091 |